# Computed conformers (isolated molecules, atoms numbered as in the SMILES, hydrogens last, machine-learned potential, ±0.1 kcal/mol)

## NC(=O)c1[nH]c(C=O)nc1CSc1ccnc(C=O)n1

conformer: shape | ΔE (kcal/mol)
1: H21-N1-C2-O3 159°; N1-C2-C4-N5 170°; N5-C6-C7-O8 0°; N9-C10-C11-S12 -63°; C10-C11-S12-C13 -97°; hydrogen bond N1-H···N20 2.18 Å | 0.00
2: H21-N1-C2-O3 8°; N1-C2-C4-N5 170°; N5-C6-C7-O8 0°; N9-C10-C11-S12 -102°; C10-C11-S12-C13 -174° | 4.91
3: H21-N1-C2-O3 8°; N1-C2-C4-N5 170°; N5-C6-C7-O8 0°; N9-C10-C11-S12 -103°; C10-C11-S12-C13 -174° | 6.03

## NC(=O)c1[nH]c2ccccc2c1N

1: H14-N1-C2-O3 1°; N1-C2-C4-N5 -180°; C11-C12-N13-H21 -58° | 0.00
2: H14-N1-C2-O3 -12°; N1-C2-C4-N5 6°; C11-C12-N13-H21 32°; hydrogen bond N13-H···O3 2.17 Å | 2.04

## NC(=O)c1[nH]ccc1OC(F)(F)F

1: H14-N1-C2-O3 -4°; N1-C2-C4-N5 -178°; C7-C8-O9-C10 -64°; C8-O9-C10-F11 66° | 0.00
2: H14-N1-C2-O3 1°; N1-C2-C4-N5 -180°; C7-C8-O9-C10 1°; C8-O9-C10-F11 180° | 0.29

## NC(=O)c1[nH]cnc1C(=O)O

1: H12-N1-C2-O3 -1°; N1-C2-C4-N5 180°; N7-C8-C9-O10 -180°; C8-C9-O11-H16 0°; hydrogen bond N1-H···O10 1.86 Å; hydrogen bond O11-H···N7 2.04 Å | 0.00
2: H12-N1-C2-O3 -179°; N1-C2-C4-N5 180°; N7-C8-C9-O10 180°; C8-C9-O11-H16 180°; hydrogen bond N1-H···O10 1.84 Å | 3.52